**Geometry (computed, isolated molecules, Å, at the energy minimum)**

CO[C@H](COC(=O)n1nnnc1OC(F)(F)F)c1conn1, C8H7F3N6O5

Rotational constants (GHz): 0.594, 0.143, 0.128

29
CO[C@H](COC(=O)n1nnnc1OC(F)(F)F)c1conn1
C -2.0463 -2.0869 0.2152
O -0.6315 -1.9686 0.2191
C -0.0766 -1.9208 1.5104
C -0.1855 -0.5321 2.1292
O 0.4818 0.4057 1.2678
C -0.2910 1.0237 0.3972
O -1.4835 1.0499 0.3355
N 0.5197 1.7394 -0.5223
N 1.8876 1.6733 -0.5519
N 2.2638 2.4107 -1.5207
N 1.2000 2.9902 -2.1705
C 0.1537 2.5580 -1.5385
O -1.1354 2.8215 -1.7691
C -1.4335 3.6633 -2.8236
F -1.0161 3.1686 -3.9711
F -0.9127 4.8608 -2.6507
F -2.7442 3.7575 -2.8419
C 1.3495 -2.3322 1.3787
C 2.0765 -2.6912 0.2987
O 3.3209 -2.9590 0.6961
N 3.3476 -2.7462 2.0971
N 2.1993 -2.3839 2.4590
H -2.5240 -1.2015 0.6350
H -2.3440 -2.1866 -0.8234
H -2.3562 -2.9760 0.7691
H -0.5961 -2.6171 2.1815
H 0.3495 -0.4992 3.0737
H -1.2209 -0.2319 2.2651
H 1.8478 -2.7894 -0.7448

C=C/C=C/NCC=C, C7H11N

Rotational constants (GHz): 7.680, 0.699, 0.658

19
C=C/C=C/NCC=C
C -2.3691 0.8930 -3.0421
C -2.3562 0.6255 -1.7292
C -1.1782 0.2428 -0.9782
C -1.2334 -0.0115 0.3435
N -0.1974 -0.4538 1.1408
C 1.1569 -0.4285 0.6253
C 2.1065 -0.9674 1.6456
C 3.1205 -0.2670 2.1494
H -3.2786 1.1780 -3.5485
H -1.4652 0.8304 -3.6335
H -3.2835 0.6967 -1.1698
H -0.2444 0.1609 -1.5200
H -2.1774 0.0890 0.8659
H -0.2720 -0.1867 2.1081
H 1.4604 0.5813 0.3222
H 1.1825 -1.0564 -0.2687
H 1.9286 -1.9841 1.9761
H 3.3071 0.7508 1.8332
H 3.7927 -0.6929 2.8800